Interaction energies, computed (gas phase, molecules kept rigid in the shapes that they have in contact, zero with the same shapes far apart, ±0.4 kJ/mol):

N=C(CN)CO and CCO, N···H:

distance (Å),interaction energy (kJ/mol)
1.46,-21.1
1.66,-47.3
1.86,-53.2
2.06,-49.9
2.26,-43.0
2.56,-31.6
2.86,-22.0
3.36,-11.6
3.86,-6.2
4.86,-2.2
5.86,-1.0
7.86,-0.5

ClC1=CCCC1 and c1ccncc1, Cl···C:

distance (Å),interaction energy (kJ/mol)
3.44,-11.5
3.64,-19.6
3.84,-21.5
4.04,-20.4
4.24,-18.1
4.54,-14.2
4.84,-10.8
5.34,-6.8
5.84,-4.3
6.84,-2.0
7.84,-1.1
9.84,-0.4

C[C@@H](O)[C@@H](C)O and c1ccsc1, C···S:

distance (Å),interaction energy (kJ/mol)
3.55,-9.3
3.75,-17.6
3.95,-19.5
4.15,-18.5
4.35,-16.2
4.65,-12.5
4.95,-9.4
5.45,-5.8
5.95,-3.6
6.95,-1.5
7.95,-0.8
9.95,-0.3

C#CCBr and F, C···H:

distance (Å),interaction energy (kJ/mol)
1.80,-5.8
2.00,-17.0
2.20,-19.5
2.40,-18.1
2.60,-15.4
2.90,-11.2
3.20,-7.7
3.70,-4.0
4.20,-2.1
5.20,-0.6
6.20,-0.2
8.20,0.0

CSC and OO, S···H:

distance (Å),interaction energy (kJ/mol)
1.90,-10.7
2.10,-26.7
2.30,-30.2
2.50,-28.3
2.70,-24.4
3.00,-18.3
3.30,-13.2
3.80,-7.6
4.30,-4.5
5.30,-1.9
6.30,-0.8
8.30,-0.3

CC/C=C(/C)O and C1CO1, H···O:

distance (Å),interaction energy (kJ/mol)
1.49,-9.0
1.69,-29.1
1.89,-33.4
2.09,-31.2
2.29,-26.9
2.59,-20.1
2.89,-14.6
3.39,-8.6
3.89,-5.2
4.89,-2.2
5.89,-1.1
7.89,-0.4